Vibrations (computed, gas phase, harmonic)

COC(=O)c1cccc(O)n1, C7H7NO3

Frequencies (harmonic, cm-1): 39, 108, 142, 159, 204, 225, 317, 358, 402, 440, 509, 514, 577, 588, 679, 743, 787, 814, 842, 922, 949, 1007, 1011, 1026, 1092, 1158, 1164, 1185, 1223, 1240, 1309, 1349, 1379, 1477, 1488, 1497, 1507, 1516, 1633, 1656, 1775, 3066, 3148, 3183, 3200, 3224, 3235, 3788
Zero-point energy: 85.6 kcal/mol
Entropy at 298.15 K (vibrations below 60 cm^-1 counted as 60): 405.4 J/(mol K)
Rotational constants (GHz): 2.291, 0.740, 0.561

COC(=O)c1cccc([N+](=O)[O-])n1, C7H6N2O4

Frequencies (harmonic, cm-1): 22, 39, 107, 111, 154, 168, 208, 245, 333, 347, 387, 436, 474, 494, 570, 655, 694, 742, 753, 804, 838, 856, 913, 961, 1010, 1015, 1026, 1097, 1163, 1179, 1186, 1186, 1230, 1309, 1362, 1381, 1456, 1475, 1498, 1502, 1506, 1611, 1612, 1656, 1779, 3068, 3151, 3189, 3209, 3230, 3250
Zero-point energy: 83.8 kcal/mol
Entropy at 298.15 K (vibrations below 60 cm^-1 counted as 60): 444.1 J/(mol K)
Rotational constants (GHz): 1.504, 0.517, 0.386

COc1cccc(-c2ccccc2)n1, C12H11NO

Frequencies (harmonic, cm-1): 38, 87, 104, 120, 187, 218, 245, 270, 319, 407, 411, 455, 472, 505, 616, 628, 631, 671, 705, 718, 746, 778, 823, 859, 892, 900, 940, 991, 1001, 1003, 1007, 1018, 1046, 1067, 1099, 1101, 1111, 1169, 1173, 1185, 1200, 1223, 1290, 1295, 1319, 1352, 1365, 1445, 1470, 1486, 1494, 1509, 1511, 1537, 1624, 1627, 1646, 1653, 3053, 3130, 3166, 3180, 3187, 3192, 3197, 3206, 3213, 3220, 3224
Zero-point energy: 126.8 kcal/mol
Entropy at 298.15 K (vibrations below 60 cm^-1 counted as 60): 441.4 J/(mol K)
Rotational constants (GHz): 1.428, 0.435, 0.339